## Electron affinities of radicals, computed (isolated molecules, 298.15 K, ±1.6 kJ/mol)

| radical | anion | electron affinity (kJ/mol) |
| --- | --- | --- |
| [C]#CC#C | [C-]#CC#C | 341.3 |
| [C]#CC#CC | [C-]#CC#CC | 315.7 |